**Effects of one substituent, calculated (gas phase, 298.15 K, ±2 kJ/mol)**

Bond dissociation enthalpy:

substituent: molecule; product; bond dissociation enthalpy (kJ/mol)
dimethylamino: COc1cocc1N(C)C; COc1[c]occ1N(C)C + [H]; 502
cyano: COc1cocc1C#N; COc1[c]occ1C#N + [H]; 509
acetamido: COc1cocc1NC(C)=O; COc1[c]occ1NC(C)=O + [H]; 505
chloro: COc1cocc1Cl; COc1[c]occ1Cl + [H]; 505
nitro: COc1cocc1[N+](=O)[O-]; COc1[c]occ1[N+](=O)[O-] + [H]; 508
carboxy: COc1cocc1C(=O)O; COc1[c]occ1C(=O)O + [H]; 507
methyl: COc1cocc1C; COc1[c]occ1C + [H]; 503
trifluoromethyl: COc1cocc1C(F)(F)F; COc1[c]occ1C(F)(F)F + [H]; 508
H: COc1ccoc1; COc1[c]occ1 + [H]; 505
benzyl: COc1cocc1Cc1ccccc1; COc1[c]occ1Cc1ccccc1 + [H]; 503
methoxy: COc1cocc1OC; COc1[c]occ1OC + [H]; 503
aminomethyl: COc1cocc1CN; COc1[c]occ1CN + [H]; 504
methylthio: COc1cocc1SC; COc1[c]occ1SC + [H]; 502
amino: COc1cocc1N; COc1[c]occ1N + [H]; 503
ethyl: CCc1cocc1OC; CCc1co[c]c1OC + [H]; 503
ethynyl: C#Cc1cocc1OC; C#Cc1co[c]c1OC + [H]; 506
methylsulfonyl: COc1cocc1S(C)(=O)=O; COc1[c]occ1S(C)(=O)=O + [H]; 507
bromo: COc1cocc1Br; COc1[c]occ1Br + [H]; 505
carbamoyl: COc1cocc1C(N)=O; COc1[c]occ1C(N)=O + [H]; 506
isopropyl: COc1cocc1C(C)C; COc1[c]occ1C(C)C + [H]; 503

substituent: molecule; product; bond dissociation enthalpy (kJ/mol)
H: O=CCc1ccccc1; O=CCc1c[c]ccc1 + [H]; 472
aminomethyl: NCC(C=O)c1ccccc1; NCC(C=O)c1c[c]ccc1 + [H]; 471
trifluoromethyl: O=CC(c1ccccc1)C(F)(F)F; O=CC(c1c[c]ccc1)C(F)(F)F + [H]; 473
isopropenyl: C=C(C)C(C=O)c1ccccc1; C=C(C)C(C=O)c1c[c]ccc1 + [H]; 471
tert-butyl: CC(C)(C)C(C=O)c1ccccc1; CC(C)(C)C(C=O)c1c[c]ccc1 + [H]; 471
4-methylphenyl: Cc1ccc(C(C=O)c2ccccc2)cc1; Cc1ccc(C(C=O)c2c[c]ccc2)cc1 + [H]; 471

Diels-Alder reaction with 1,3-butadiene with C=CC=C:

substituent: molecule; product; reaction enthalpy (kJ/mol)
amino: C=CC(N)OC(=O)CC(F)F; NC(OC(=O)CC(F)F)C1CC=CCC1; -167
chloromethyl: C=CC(CCl)OC(=O)CC(F)F; O=C(CC(F)F)OC(CCl)C1CC=CCC1; -171
trifluoromethyl: C=CC(OC(=O)CC(F)F)C(F)(F)F; O=C(CC(F)F)OC(C1CC=CCC1)C(F)(F)F; -172
fluoro: C=CC(F)OC(=O)CC(F)F; O=C(CC(F)F)OC(F)C1CC=CCC1; -178
H: C=CCOC(=O)CC(F)F; O=C(CC(F)F)OCC1CC=CCC1; -173
trimethylsilyl: C=CC(OC(=O)CC(F)F)[Si](C)(C)C; C[Si](C)(C)C(OC(=O)CC(F)F)C1CC=CCC1; -163
trifluoromethoxy: C=CC(OC(=O)CC(F)F)OC(F)(F)F; O=C(CC(F)F)OC(OC(F)(F)F)C1CC=CCC1; -178